# Conformers (calculated, gas phase, atoms numbered as in the SMILES, hydrogens last, ±0.4 kJ/mol)

## C=C[C@]1(Br)OCNC[C@H]1[C@@](C)(CSC)C(F)F

conformer: shape, relative energy (kJ/mol)
1: C1-C2-C3-Br4 130°; C8-C9-C10-C11 -40°; C9-C10-C12-S13 -68°; C10-C12-S13-C14 -99°; C9-C10-C15-F16 174°; C2 on C3 equatorial; Br4 on C3 axial; C10 on C9 equatorial, 0.00
2: C1-C2-C3-Br4 0°; C8-C9-C10-C11 -51°; C9-C10-C12-S13 91°; C10-C12-S13-C14 106°; C9-C10-C15-F16 54°; C2 on C3 equatorial; Br4 on C3 axial; C10 on C9 equatorial, 6.87
3: C1-C2-C3-Br4 140°; C8-C9-C10-C11 141°; C9-C10-C12-S13 58°; C10-C12-S13-C14 97°; C9-C10-C15-F16 70°; C2 on C3 equatorial; Br4 on C3 axial; C10 on C9 equatorial, 7.66
4: C1-C2-C3-Br4 138°; C8-C9-C10-C11 33°; C9-C10-C12-S13 -178°; C10-C12-S13-C14 100°; C9-C10-C15-F16 171°; C2 on C3 equatorial; Br4 on C3 axial; C10 on C9 equatorial, 9.62
5: C1-C2-C3-Br4 131°; C8-C9-C10-C11 75°; C9-C10-C12-S13 54°; C10-C12-S13-C14 -161°; C9-C10-C15-F16 -44°, 9.71

## C=C[C@]1(Br)OCNC[C@@H]1[C@](C)(CSC)C(F)F

1: C1-C2-C3-Br4 114°; C8-C9-C10-C11 71°; C9-C10-C12-S13 -66°; C10-C12-S13-C14 -149°; C9-C10-C15-F16 -57°; C2 on C3 equatorial; Br4 on C3 axial; C10 on C9 axial, 0.00
2: C1-C2-C3-Br4 112°; C8-C9-C10-C11 27°; C9-C10-C12-S13 176°; C10-C12-S13-C14 163°; C9-C10-C15-F16 64°; C2 on C3 equatorial; Br4 on C3 axial; C10 on C9 axial, 4.24
3: C1-C2-C3-Br4 114°; C8-C9-C10-C11 -73°; C9-C10-C12-S13 -49°; C10-C12-S13-C14 176°; C9-C10-C15-F16 -80°; C2 on C3 equatorial; Br4 on C3 axial; C10 on C9 axial, 9.15
4: C1-C2-C3-Br4 115°; C8-C9-C10-C11 158°; C9-C10-C12-S13 59°; C10-C12-S13-C14 179°; C9-C10-C15-F16 80°; C2 on C3 equatorial; Br4 on C3 axial; C10 on C9 axial, 15.39
5: C1-C2-C3-Br4 117°; C8-C9-C10-C11 -83°; C9-C10-C12-S13 164°; C10-C12-S13-C14 -94°; C9-C10-C15-F16 171°; C2 on C3 equatorial; Br4 on C3 axial; C10 on C9 axial, 15.50

## methylsulfonylcyclopentane (CS(=O)(=O)C1CCCC1)

1: C1-S2-C5-C6 179°, 0.00
2: C1-S2-C5-C6 66°, 5.20